**Computed reaction thermochemistry (gas phase, 298.15 K, machine-learned potential, ±0.4 kcal/mol)**

reaction: type, reaction enthalpy (kcal/mol), ΔG (kcal/mol)
ON=CCC1CO1 + O = OCC(O)CC=NO: opening of the epoxide with water, -24.7, -13.4
ON=CCS + [H][H] = ONCCS: hydrogenation of the C=N bond, -15.4, -6.5
ON=CC[SiH3] + C = CC=NO + C[SiH3]: exchange of groups with methane, 1.1, 0.0